**Computed bond dissociation enthalpy by substituent (gas phase, 298.15 K, ±0.02 eV)**

substituent: molecule | product | bond dissociation enthalpy (eV)
tert-butyl: CC(C)(C)CC(O)COP(=O)(O)O | CC(C)(C)C[C](O)COP(=O)(O)O + [H] | 3.925
trifluoromethyl: O=P(O)(O)OCC(O)CC(F)(F)F | O=P(O)(O)OC[C](O)CC(F)(F)F + [H] | 3.964
carbamoyl: NC(=O)CC(O)COP(=O)(O)O | NC(=O)C[C](O)COP(=O)(O)O + [H] | 4.005
cyano: N#CCC(O)COP(=O)(O)O | N#CC[C](O)COP(=O)(O)O + [H] | 4.036
benzyl: O=P(O)(O)OCC(O)CCc1ccccc1 | O=P(O)(O)OC[C](O)CCc1ccccc1 + [H] | 4.040
methylthio: CSCC(O)COP(=O)(O)O | CSC[C](O)COP(=O)(O)O + [H] | 4.044
H: CC(O)COP(=O)(O)O | C[C](O)COP(=O)(O)O + [H] | 4.077
nitro: O=[N+]([O-])CC(O)COP(=O)(O)O | O=[N+]([O-])C[C](O)COP(=O)(O)O + [H] | 4.156

methylthio: CSc1ccc([N+](=O)[O-])cc1 | CSc1c[c]c([N+](=O)[O-])cc1 + [H] | 5.003
hydroxymethyl: O=[N+]([O-])c1ccc(CO)cc1 | O=[N+]([O-])c1[c]cc(CO)cc1 + [H] | 5.003
H: O=[N+]([O-])c1ccccc1 (nitrobenzene) | O=[N+]([O-])c1[c]cccc1 + [H] | 5.011
acetoxy: CC(=O)Oc1ccc([N+](=O)[O-])cc1 | CC(=O)Oc1c[c]c([N+](=O)[O-])cc1 + [H] | 5.021
ethynyl: C#Cc1ccc([N+](=O)[O-])cc1 ((4-nitrophenyl)acetylene) | C#Cc1c[c]c([N+](=O)[O-])cc1 + [H] | 5.021
fluoro: O=[N+]([O-])c1ccc(F)cc1 | O=[N+]([O-])c1[c]cc(F)cc1 + [H] | 5.026
methylsulfonyl: CS(=O)(=O)c1ccc([N+](=O)[O-])cc1 | CS(=O)(=O)c1c[c]c([N+](=O)[O-])cc1 + [H] | 5.032
trifluoromethyl: O=[N+]([O-])c1ccc(C(F)(F)F)cc1 | O=[N+]([O-])c1[c]cc(C(F)(F)F)cc1 + [H] | 5.040

phenyl: CN(C)c1cc(-c2ccccc2)n[nH]1 | CN(C)c1[c]c(-c2ccccc2)n[nH]1 + [H] | 5.193
amino: CN(C)c1cc(N)n[nH]1 | CN(C)c1[c]c(N)n[nH]1 + [H] | 5.220
acetoxy: CC(=O)Oc1cc(N(C)C)[nH]n1 | CC(=O)Oc1[c]c(N(C)C)[nH]n1 + [H] | 5.237
mercapto: CN(C)c1cc(S)n[nH]1 | CN(C)c1[c]c(S)n[nH]1 + [H] | 5.244
hydroxy: CN(C)c1cc(O)n[nH]1 | CN(C)c1[c]c(O)n[nH]1 + [H] | 5.270
chloro: CN(C)c1cc(Cl)n[nH]1 | CN(C)c1[c]c(Cl)n[nH]1 + [H] | 5.278
methoxycarbonyl: COC(=O)c1cc(N(C)C)[nH]n1 | COC(=O)c1[c]c(N(C)C)[nH]n1 + [H] | 5.280
methylsulfonyl: CN(C)c1cc(S(C)(=O)=O)n[nH]1 | CN(C)c1[c]c(S(C)(=O)=O)n[nH]1 + [H] | 5.313